Calculated reaction energies (isolated molecules, 298.15 K, ±0.03 eV):

reaction                                                                           type                                                 heat of reaction (eV)  Gibbs energy of reaction (eV)
C#CC1CCSC1N + hydrogen, [H][H] -> C=CC1CCSC1N                                      hydrogenation of the C#C bond to C=C                 -1.758                 -1.381
C#CC1CCSC1N + hydrogen peroxide, OO -> C#CC1CCS(=O)C1N + water, O                  oxidation of the sulfur atom with hydrogen peroxide  -2.261                 -2.204
C#CC1CCSC1N + methane, C -> acetylene, C#C + CC1CCSC1N                             exchange of groups with methane                      0.247                  0.237
C#CC1CCSC1N + chlorine, ClCl -> C#CC1CCSC1(N)Cl + hydrogen chloride, Cl            chlorination of a saturated carbon                   -1.307                 -1.294
C#CC1CCSC1N + chlorine, ClCl -> C#CC1(Cl)CCSC1N + hydrogen chloride, Cl            chlorination of a saturated carbon                   -1.211                 -1.182
C#CC1CCSCS1 + hydrogen, [H][H] -> C=CC1CCSCS1                                      hydrogenation of the C#C bond to C=C                 -1.791                 -1.421
C#CC1CCSCS1 + chlorine, ClCl -> C#CC1(Cl)CCSCS1 + hydrogen chloride, Cl            chlorination of a saturated carbon                   -1.155                 -1.125
C#CC1CCSCS1 + hydrogen peroxide, OO -> C#CC1CCS(=O)CS1 + water, O                  oxidation of the sulfur atom with hydrogen peroxide  -2.268                 -2.209
C#CC1CCSCS1 + methane, C -> acetylene, C#C + CC1CCSCS1                             exchange of groups with methane                      0.204                  0.202
C#CC1CCSCS1 + hydrogen peroxide, OO -> C#CC1CCSCS1=O + water, O                    oxidation of the sulfur atom with hydrogen peroxide  -2.262                 -2.204
C#CC1CCSCS1 + chlorine, ClCl -> C#CC1CCSC(Cl)S1 + hydrogen chloride, Cl            chlorination of a saturated carbon                   -1.145                 -1.126
C#CC1NCC(N)(O)S1 + methane, C -> acetylene, C#C + CC1NCC(N)(O)S1                   exchange of groups with methane                      0.088                  0.094
C#CC1NCC(N)(O)S1 + hydrogen peroxide, OO -> C#CC1NCC(N)(O)S1=O + water, O          oxidation of the sulfur atom with hydrogen peroxide  -2.355                 -2.286
C#CC1NCC(N)(O)S1 + chlorine, ClCl -> C#CC1(Cl)NCC(N)(O)S1 + hydrogen chloride, Cl  chlorination of a saturated carbon                   -1.178                 -1.147
C#CC1NCC(N)(O)S1 -> C#CC1NC=C(N)S1 + water, O                                      loss of water                                        0.714                  0.195
C#CC1NCC(N)(O)S1 + chlorine, ClCl -> C#CC1NC(Cl)C(N)(O)S1 + hydrogen chloride, Cl  chlorination of a saturated carbon                   -1.312                 -1.282
C#CC1NCC(N)(O)S1 + hydrogen, [H][H] -> C=CC1NCC(N)(O)S1                            hydrogenation of the C#C bond to C=C                 -1.875                 -1.474
C#CC1NCC1CO + hydrogen, [H][H] -> C=CC1NCC1CO                                      hydrogenation of the C#C bond to C=C                 -1.821                 -1.420
C#CC1NCC1CO + methane, C -> C#CC1NCC1C + methanol, CO                              exchange of groups with methane                      0.274                  0.168
C#CC1NCC1CO -> C#CC1NCC1=C + water, O                                              loss of water                                        0.516                  -0.001
C#CC1NCC1CO + chlorine, ClCl -> C#CC1(Cl)NCC1CO + hydrogen chloride, Cl            chlorination of a saturated carbon                   -1.363                 -1.353
C#CC1NCC1CO + methane, C -> acetylene, C#C + CC1NCC1CO                             exchange of groups with methane                      0.274                  0.250
C#CC1NCC1CO + chlorine, ClCl -> C#CC1NCC1C(O)Cl + hydrogen chloride, Cl            chlorination of a saturated carbon                   -1.457                 -1.452
C#CC1NCC1CO -> C#CC1NCC1C=O + hydrogen, [H][H]                                     loss of hydrogen from the alcohol                    0.861                  0.454
C#CC1NCCC1C=O + hydrogen, [H][H] -> C#CC1NCCC1CO                                   hydrogenation of the C=O bond                        -0.823                 -0.405
C#CC1NCCC1C=O + methylamine, CN -> C#CC1NCCC1C=NC + water, O                       imine formation with methylamine                     -0.229                 -0.174
C#CC1NCCC1C=O + water, O -> C#CC1NCCC1C(O)O                                        hydration of the carbonyl group                      -0.500                 0.039
C#CC1NCCC1C=O + methanol, CO -> C#CC1NCCC1C(O)OC                                   addition of methanol to the carbonyl group           -0.571                 -0.001
C#CC1NCCC1C=O + hydroxylamine, NO -> C#CC1NCCC1C=NO + water, O                     oxime formation                                      -0.577                 -0.507
C#CC1NCCC1C=O + methane, C -> acetylene, C#C + CC1NCCC1C=O                         exchange of groups with methane                      0.200                  0.208
C#CC1NCCC1C=O + hydrogen, [H][H] -> C=CC1NCCC1C=O                                  hydrogenation of the C#C bond to C=C                 -1.840                 -1.451
C#CC1NCCC1C=O + chlorine, ClCl -> C#CC1NCC(Cl)C1C=O + hydrogen chloride, Cl        chlorination of a saturated carbon                   -1.268                 -1.227
C#CC1NCCC1F + hydrogen, [H][H] -> C=CC1NCCC1F                                      hydrogenation of the C#C bond to C=C                 -1.827                 -1.438
C#CC1NCCC1F + chlorine, ClCl -> C#CC1(Cl)NCCC1F + hydrogen chloride, Cl            chlorination of a saturated carbon                   -1.310                 -1.280
C#CC1NCCC1F + chlorine, ClCl -> C#CC1NCC(Cl)C1F + hydrogen chloride, Cl            chlorination of a saturated carbon                   -1.208                 -1.187
C#CC1NCCC1F + methane, C -> acetylene, C#C + CC1NCCC1F                             exchange of groups with methane                      0.206                  0.208